# Conformers, calculated (isolated molecules, atoms numbered as in the SMILES, hydrogens last, ±0.004 eV)

## C[C@H]1CCN[C@]2(/C=N\O)OC[C@@H]2[C@](CO)(S(=O)(=O)CC=O)C1

| conformer | shape | ΔE (eV) |
| --- | --- | --- |
| 1 | N5-C6-C7-N8 75°; C7-N8-O9-H33 176°; C12-C13-C14-O15 169°; C13-C14-O15-H39 103°; C12-C13-S16-O17 63°; hydrogen bond O15-H···O21 1.90 Å | 0.000 |
| 2 | N5-C6-C7-N8 68°; C7-N8-O9-H33 -180°; C12-C13-C14-O15 -63°; C13-C14-O15-H39 72°; C12-C13-S16-O17 38°; hydrogen bond O15-H···O9 1.93 Å | 0.091 |
| 3 | N5-C6-C7-N8 -103°; C7-N8-O9-H33 -12°; C12-C13-C14-O15 -37°; C13-C14-O15-H39 -64°; C12-C13-S16-O17 75°; hydrogen bond O9-H···O10 1.75 Å; hydrogen bond O15-H···O17 2.01 Å | 0.120 |
| 4 | N5-C6-C7-N8 110°; C7-N8-O9-H33 179°; C12-C13-C14-O15 -177°; C13-C14-O15-H39 79°; C12-C13-S16-O17 -151°; hydrogen bond O15-H···O18 2.21 Å | 0.156 |
| 5 | N5-C6-C7-N8 35°; C7-N8-O9-H33 175°; C12-C13-C14-O15 -30°; C13-C14-O15-H39 88°; C12-C13-S16-O17 -170°; hydrogen bond N5-H···O9 2.16 Å; hydrogen bond O15-H···O9 2.02 Å | 0.180 |

## C[C@H]1CCN[C@@]2(/C=N/O)OC[C@H]2[C@@](CO)(S(=O)(=O)CC=O)C1

| conformer | shape | ΔE (eV) |
| --- | --- | --- |
| 1 | N5-C6-C7-N8 -108°; C7-N8-O9-H33 179°; C12-C13-C14-O15 52°; C13-C14-O15-H39 -80°; C12-C13-S16-O17 64°; hydrogen bond O15-H···N8 2.01 Å | 0.000 |
| 2 | N5-C6-C7-N8 2°; C7-N8-O9-H33 -180°; C12-C13-C14-O15 -175°; C13-C14-O15-H39 -56°; C12-C13-S16-O17 -164°; hydrogen bond O15-H···O17 2.01 Å | 0.010 |
| 3 | N5-C6-C7-N8 11°; C7-N8-O9-H33 178°; C12-C13-C14-O15 -37°; C13-C14-O15-H39 -40°; C12-C13-S16-O17 -165°; hydrogen bond O15-H···N5 2.02 Å | 0.061 |
| 4 | N5-C6-C7-N8 2°; C7-N8-O9-H33 -179°; C12-C13-C14-O15 56°; C13-C14-O15-H39 -171°; C12-C13-S16-O17 67° | 0.137 |
| 5 | N5-C6-C7-N8 8°; C7-N8-O9-H33 180°; C12-C13-C14-O15 179°; C13-C14-O15-H39 -48°; C12-C13-S16-O17 -168°; hydrogen bond O15-H···O17 1.93 Å | 0.248 |

## C[C@H]1CCN[C@]2(S(N)(=O)=O)CCNC[C@H]12

| conformer | shape | ΔE (eV) |
| --- | --- | --- |
| 1 | N5-C6-S7-N8 62°; C6-S7-N8-H25 -84°; C1 on C2 equatorial; S7 on C6 equatorial; C11 on C6 axial; C14 on C15 equatorial; N5 on C6 equatorial; S7 on C6 axial; C2 on C15 axial | 0.000 |
| 2 | N5-C6-S7-N8 -55°; C6-S7-N8-H25 83° | 0.118 |
| 3 | N5-C6-S7-N8 66°; C6-S7-N8-H25 -116° | 0.120 |
| 4 | N5-C6-S7-N8 -164°; C6-S7-N8-H25 -118°; C1 on C2 equatorial; S7 on C6 equatorial; C11 on C6 axial; C14 on C15 equatorial; N5 on C6 equatorial; S7 on C6 axial; C2 on C15 axial | 0.176 |
| 5 | N5-C6-S7-N8 -61°; C6-S7-N8-H25 -101° | 0.188 |

## C[C@H]1CCN[C@@]2(S(N)(=O)=O)CCNC[C@@H]12

| conformer | shape | ΔE (eV) |
| --- | --- | --- |
| 1 | N5-C6-S7-N8 58°; C6-S7-N8-H25 109°; C1 on C2 equatorial; S7 on C6 axial; C11 on C6 equatorial; C14 on C15 axial; N5 on C6 axial; S7 on C6 equatorial; C2 on C15 equatorial | 0.000 |
| 2 | N5-C6-S7-N8 175°; C6-S7-N8-H25 125°; C1 on C2 equatorial; S7 on C6 axial; C11 on C6 equatorial; C14 on C15 axial; N5 on C6 axial; S7 on C6 equatorial; C2 on C15 equatorial | 0.024 |
| 3 | N5-C6-S7-N8 -60°; C6-S7-N8-H25 119°; C1 on C2 equatorial; S7 on C6 axial; C11 on C6 equatorial; C14 on C15 axial; N5 on C6 axial; S7 on C6 equatorial; C2 on C15 equatorial | 0.098 |
| 4 | N5-C6-S7-N8 -62°; C6-S7-N8-H25 119°; C1 on C2 equatorial; S7 on C6 axial; C11 on C6 equatorial; C14 on C15 axial; N5 on C6 axial; S7 on C6 equatorial; C2 on C15 equatorial | 0.099 |
| 5 | N5-C6-S7-N8 53°; C6-S7-N8-H25 118° | 0.213 |

## C[C@H]1CCN[C@H]2CCCC[C@]12C(N)=O

| conformer | shape | ΔE (eV) |
| --- | --- | --- |
| 1 | C10-C11-C12-N13 153°; C11-C12-N13-H33 -179°; C1 on C2 equatorial; C7 on C6 equatorial; C10 on C11 equatorial; C12 on C11 axial; N5 on C6 equatorial; C12 on C11 axial; C2 on C11 equatorial; hydrogen bond N13-H···N5 1.98 Å | 0.000 |
| 2 | C10-C11-C12-N13 157°; C11-C12-N13-H33 -6°; hydrogen bond N13-H···N5 1.99 Å | 0.232 |

## C[C@H]1CCN[C@H]2CCCC[C@@]12C(N)=O

| conformer | shape | ΔE (eV) |
| --- | --- | --- |
| 1 | C10-C11-C12-N13 -167°; C11-C12-N13-H33 -11°; C1 on C2 equatorial; C7 on C6 equatorial; C10 on C11 axial; C12 on C11 equatorial; N5 on C6 axial; C12 on C11 axial; C2 on C11 equatorial | 0.000 |
| 2 | C10-C11-C12-N13 17°; C11-C12-N13-H33 5°; C1 on C2 equatorial; C7 on C6 equatorial; C10 on C11 axial; C12 on C11 equatorial; N5 on C6 axial; C12 on C11 axial; C2 on C11 equatorial | 0.012 |
| 3 | C10-C11-C12-N13 57°; C11-C12-N13-H33 -14°; C1 on C2 axial; C7 on C6 axial; C10 on C11 equatorial; C12 on C11 axial; N5 on C6 equatorial; C12 on C11 equatorial; C2 on C11 axial; hydrogen bond N5-H···O14 2.29 Å | 0.225 |
| 4 | C10-C11-C12-N13 -168°; C11-C12-N13-H33 -7° | 0.241 |